Enthalpies of isomers, calculated (gas phase, 298.15 K):

C9H14FN (±0.9 kJ/mol):

isomer: ΔH relative to the lowest isomer listed (kJ/mol)
- C=C[C@H](F)N/C=C\C1CCC1: 2
- C=C[C@H](F)N/C=C/C1CCC1: 0

C12H21N (±1 kJ/mol):

- C1CC[C@H]2[C@H](C1)C[C@@H]1CCNC[C@@H]12: 7
- C1CC[C@H]2[C@H](C1)C[C@H]1CCNC[C@H]12: 14
- C1CC[C@H]2[C@H](C1)C[C@@H]1CCNC[C@H]12: 20
- C1CC[C@H]2[C@H](C1)C[C@H]1CCNC[C@@H]12: 0

C5H11NO3S (±1.9 kJ/mol):

- COCCC(=N)S(C)(=O)=O: 35
- O=S(=O)(CC1CC1)NCO: 13
- C=CCS(=O)(=O)NCCO: 6
- C/N=C(\CS(C)(=O)=O)OC: 0

C14H15N5O2 (±4 kJ/mol):

- CC(=O)N(C(=O)c1cncc2nnncc12)C1CCCC1: 0
- C[C@H](c1ccnnc1)[C@@H]1COCC[C@@H]1C#Cc1nnon1: 386
- CCOc1cc(C#N)cc(/C=C/n2nnc(COC)n2)c1: 114